**Computed geometry and vibrations (gas phase, Å, at the energy minimum)**

CS(=O)(=O)/N=C\C=C/CF, C5H8FNO2S:

18
CS(=O)(=O)/N=C\C=C/CF C5H8FNO2S
C -0.776 1.666 3.081
S -0.365 1.508 1.381
O -1.463 1.991 0.600
O 0.944 2.051 1.175
N -0.299 -0.159 1.286
C -0.024 -0.725 0.166
C 0.251 -0.068 -1.109
C 0.545 -0.690 -2.261
C 0.683 -2.134 -2.593
F 0.470 -2.983 -1.525
H -0.856 2.732 3.275
H 0.019 1.223 3.673
H -1.723 1.167 3.257
H 0.000 -1.806 0.189
H 0.212 1.012 -1.124
H 0.723 -0.060 -3.126
H -0.031 -2.399 -3.374
H 1.689 -2.326 -2.971

Harmonic vibrations (cm^-1): 32, 45, 81, 120, 167, 219, 248, 259, 306, 330, 374, 458, 496, 539, 630, 686, 737, 760, 832, 912, 973, 986, 989, 1006, 1045, 1069, 1149, 1183, 1288, 1292, 1362, 1376, 1383, 1434, 1456, 1461, 1465, 1498, 1636, 1701, 3044, 3072, 3088, 3152, 3178, 3189, 3197, 3209
Zero-point energy: 84.5 kcal/mol
Entropy at 298.15 K (vibrations below 60 cm^-1 counted as 60): 432.7 J/(mol K)
Rotational constants (GHz): 3.075, 0.531, 0.499

CS(=O)(=O)/N=C\C=C/[N+](=O)[O-], C4H6N2O4S:

17
CS(=O)(=O)/N=C\C=C/[N+](=O)[O-] C4H6N2O4S
C 0.164 -2.149 2.575
S -0.521 -0.986 1.456
O -0.665 0.273 2.118
O -1.647 -1.578 0.801
N 0.751 -0.887 0.364
C 0.671 -0.080 -0.627
C -0.481 0.770 -0.956
C -0.518 1.777 -1.832
N 0.617 2.251 -2.611
O 0.330 2.924 -3.591
O 1.752 1.965 -2.257
H 1.074 -1.733 2.994
H 0.360 -3.072 2.039
H -0.586 -2.300 3.348
H 1.531 -0.041 -1.281
H -1.418 0.543 -0.466
H -1.413 2.325 -2.073

Harmonic vibrations (cm^-1): 17, 35, 51, 117, 165, 217, 240, 252, 320, 348, 365, 443, 493, 524, 579, 662, 675, 701, 787, 833, 836, 934, 966, 986, 990, 990, 1104, 1186, 1264, 1362, 1366, 1382, 1391, 1415, 1460, 1464, 1591, 1635, 1691, 3072, 3178, 3190, 3191, 3202, 3253
Zero-point energy: 72.8 kcal/mol
Entropy at 298.15 K (vibrations below 60 cm^-1 counted as 60): 440.7 J/(mol K)
Rotational constants (GHz): 3.082, 0.424, 0.405

CS(=O)(=O)/N=C\C=C\[N+](=O)[O-], C4H6N2O4S:

17
CS(=O)(=O)/N=C\C=C\[N+](=O)[O-] C4H6N2O4S
C -0.660 3.324 0.314
S -0.576 1.665 -0.245
O 0.193 1.616 -1.449
O -1.884 1.090 -0.205
N 0.337 1.008 1.004
C 0.629 -0.237 0.961
C 0.268 -1.217 -0.063
C 0.687 -2.472 0.091
N 0.366 -3.496 -0.893
O 0.808 -4.613 -0.651
O -0.300 -3.186 -1.866
H 0.349 3.720 0.379
H -1.240 3.862 -0.431
H -1.156 3.343 1.279
H 1.221 -0.612 1.792
H -0.319 -0.940 -0.926
H 1.276 -2.856 0.909

Harmonic vibrations (cm^-1): 32, 37, 75, 138, 144, 180, 217, 241, 294, 344, 357, 434, 491, 534, 545, 661, 703, 704, 752, 825, 873, 967, 980, 987, 990, 990, 1147, 1190, 1252, 1312, 1365, 1382, 1389, 1404, 1460, 1464, 1595, 1648, 1695, 3072, 3119, 3178, 3190, 3223, 3242
Zero-point energy: 72.7 kcal/mol
Entropy at 298.15 K (vibrations below 60 cm^-1 counted as 60): 442.5 J/(mol K)
Rotational constants (GHz): 2.808, 0.424, 0.398

CS(=O)(=O)/N=C/C=C/c1cccs1, C8H9NO2S2:

22
CS(=O)(=O)/N=C/C=C/c1cccs1 C8H9NO2S2
C -2.170 3.845 -1.731
S -2.540 2.804 -0.364
O -3.932 2.488 -0.389
O -1.965 3.377 0.818
N -1.721 1.422 -0.833
C -0.920 0.934 0.046
C -0.190 -0.283 -0.204
C 0.643 -0.778 0.733
C 1.432 -1.979 0.628
C 2.273 -2.483 1.594
C 2.912 -3.684 1.202
C 2.547 -4.074 -0.057
S 1.432 -2.991 -0.768
H -1.101 4.030 -1.756
H -2.716 4.770 -1.561
H -2.511 3.356 -2.637
H -0.772 1.432 1.006
H -0.343 -0.773 -1.158
H 0.745 -0.240 1.670
H 2.417 -1.998 2.548
H 3.604 -4.235 1.818
H 2.875 -4.942 -0.604

Harmonic vibrations (cm^-1): 30, 46, 58, 79, 136, 175, 207, 221, 237, 303, 326, 364, 375, 465, 486, 512, 532, 566, 584, 651, 699, 720, 766, 782, 825, 836, 875, 877, 922, 980, 982, 986, 1036, 1067, 1101, 1180, 1189, 1233, 1258, 1291, 1324, 1358, 1368, 1385, 1405, 1461, 1463, 1466, 1553, 1642, 1669, 3069, 3079, 3151, 3174, 3182, 3187, 3212, 3231, 3256
Zero-point energy: 100.9 kcal/mol
Entropy at 298.15 K (vibrations below 60 cm^-1 counted as 60): 479.4 J/(mol K)
Rotational constants (GHz): 2.399, 0.193, 0.186

C[S@@](=O)/C=C/C=N/c1ccc(N)cc1, C10H12N2OS:

26
C[S@@](=O)/C=C/C=N/c1ccc(N)cc1 C10H12N2OS
C 3.327 -0.229 -4.514
S 1.645 0.394 -4.674
O 0.802 -0.740 -5.108
C 1.381 0.625 -2.938
C 0.406 -0.044 -2.315
C 0.116 0.152 -0.905
N -0.803 -0.526 -0.329
C -1.072 -0.278 1.031
C -0.989 0.985 1.622
C -1.279 1.155 2.968
C -1.654 0.067 3.759
N -1.879 0.226 5.128
C -1.754 -1.192 3.163
C -1.486 -1.356 1.814
H 3.948 0.528 -4.037
H 3.296 -1.143 -3.926
H 3.686 -0.429 -5.520
H 2.000 1.373 -2.454
H -0.189 -0.762 -2.867
H 0.728 0.882 -0.366
H -0.733 1.848 1.022
H -1.221 2.141 3.410
H -2.153 1.157 5.397
H -2.493 -0.463 5.529
H -2.051 -2.044 3.761
H -1.578 -2.326 1.347

Harmonic vibrations (cm^-1): 35, 40, 50, 90, 124, 160, 193, 226, 243, 267, 279, 310, 330, 373, 402, 420, 426, 492, 501, 531, 595, 633, 652, 690, 730, 755, 804, 811, 822, 847, 871, 948, 951, 969, 975, 983, 1003, 1029, 1092, 1123, 1143, 1158, 1186, 1204, 1247, 1291, 1307, 1317, 1330, 1352, 1378, 1454, 1471, 1473, 1548, 1628, 1633, 1649, 1664, 1678, 3033, 3044, 3151, 3161, 3165, 3170, 3176, 3185, 3190, 3204, 3566, 3669
Zero-point energy: 128.1 kcal/mol
Entropy at 298.15 K (vibrations below 60 cm^-1 counted as 60): 497.7 J/(mol K)
Rotational constants (GHz): 2.633, 0.169, 0.165

C[S@@](=O)/C=C/C=N\c1ccc(N)cc1, C10H12N2OS:

26
C[S@@](=O)/C=C/C=N\c1ccc(N)cc1 C10H12N2OS
C -3.749 2.476 -1.762
S -2.704 1.149 -2.383
O -1.326 1.680 -2.456
C -2.806 0.143 -0.927
C -1.695 -0.137 -0.239
C -1.734 -0.989 0.949
N -0.750 -1.395 1.660
C 0.580 -1.136 1.267
C 1.069 -1.426 -0.008
C 2.402 -1.202 -0.323
C 3.277 -0.671 0.625
N 4.630 -0.487 0.323
C 2.793 -0.405 1.908
C 1.468 -0.654 2.229
H -3.277 2.896 -0.877
H -4.738 2.082 -1.535
H -3.814 3.219 -2.553
H -3.781 -0.272 -0.694
H -0.760 0.305 -0.562
H -2.725 -1.279 1.292
H 0.408 -1.851 -0.751
H 2.766 -1.442 -1.313
H 5.085 0.208 0.891
H 4.814 -0.330 -0.654
H 3.465 -0.016 2.662
H 1.102 -0.467 3.229

Harmonic vibrations (cm^-1): 30, 37, 49, 97, 112, 170, 198, 229, 248, 268, 292, 309, 339, 370, 406, 419, 457, 471, 523, 566, 635, 640, 668, 691, 734, 762, 780, 808, 825, 852, 852, 945, 951, 962, 968, 975, 1009, 1030, 1092, 1111, 1135, 1142, 1187, 1202, 1222, 1301, 1304, 1315, 1330, 1351, 1417, 1453, 1468, 1472, 1546, 1626, 1628, 1652, 1662, 1673, 3044, 3106, 3151, 3161, 3163, 3174, 3174, 3184, 3193, 3201, 3566, 3667
Zero-point energy: 128.3 kcal/mol
Entropy at 298.15 K (vibrations below 60 cm^-1 counted as 60): 495.2 J/(mol K)
Rotational constants (GHz): 1.165, 0.272, 0.238